Calculated conformers of CO/C(Cc1ccc(C)cc1)=N\CC(F)(F)F (gas phase, atoms numbered as in the SMILES, hydrogens last, from a machine-learned potential, ±0.1 kcal/mol):

conformer: shape | energy above the lowest (kcal/mol)
1: C1-O2-C3-C4 -6°; O2-C3-C4-C5 -73°; C3-C4-C5-C6 -44°; C3-N12-C13-C14 176°; N12-C13-C14-F15 -179° | 0.00
2: C1-O2-C3-C4 5°; O2-C3-C4-C5 76°; C3-C4-C5-C6 46°; C3-N12-C13-C14 -173°; N12-C13-C14-F15 179° | 0.01
3: C1-O2-C3-C4 -4°; O2-C3-C4-C5 -75°; C3-C4-C5-C6 -46°; C3-N12-C13-C14 173°; N12-C13-C14-F15 -60° | 0.03
4: C1-O2-C3-C4 -10°; O2-C3-C4-C5 -71°; C3-C4-C5-C6 141°; C3-N12-C13-C14 106°; N12-C13-C14-F15 60° | 0.65
5: C1-O2-C3-C4 10°; O2-C3-C4-C5 71°; C3-C4-C5-C6 42°; C3-N12-C13-C14 103°; N12-C13-C14-F15 179° | 1.11